Computed reaction enthalpies from bond strengths (gas phase, 298.15 K, bond dissociation enthalpies in kJ/mol, ±1.9 kJ/mol):

O=CC1CSCS1 + ClCl (chlorine) → Cl (hydrogen chloride) + O=CC1CSC(Cl)S1
Broken: H-C in O=CC1CSCS1 365, Cl-Cl in ClCl (chlorine) 242
Formed: H-Cl in Cl (hydrogen chloride) 431, C-Cl in O=CC1CSC(Cl)S1 291
ΔH = 607 - 722 = -115 kJ/mol

SC1CSCS1 + Cl (hydrogen chloride) → SC1CSC(Cl)S1 + [H][H] (hydrogen)
Broken: C-H in SC1CSCS1 362, Cl-H in Cl (hydrogen chloride) 431
Formed: C-Cl in SC1CSC(Cl)S1 290, H-H in [H][H] (hydrogen) 435
ΔH = 793 - 725 = 68 kJ/mol